Electron affinities of radicals (computed, isolated molecules, 298.15 K, ±0.5 kcal/mol):

radical	anion	electron affinity (kcal/mol)
O=C1[CH]C(CO)CN1	O=C1[CH-]C(CO)CN1	40.9
[O]CC1CNC(=O)C1	O=C1CC(C[O-])CN1	54.2
O=C1CC(CO)C[N]1	O=C1CC(CO)C[N-]1	66.1
O=S(=O)([CH]CO)NCS	O=S(=O)([CH-]CO)NCS	59.3
O=S(=O)(CCO)[N]CS	O=S(=O)(CCO)[N-]CS	80.6
O=S(=O)(CCO)NC[S]	O=S(=O)(CCO)NC[S-]	75.0
CCC([O])CC(=O)CF	CCC([O-])CC(=O)CF	62.0
CCC(O)[CH]C(=O)CF	CCC(O)[CH-]C(=O)CF	57.2
CCC(O)CC(=O)[CH]F	CCC(O)CC(=O)[CH-]F	50.8
[CH2]C(=O)NCCCS	[CH2-]C(=O)NCCCS	37.4
CC(=O)[N]CCCS	CC(=O)[N-]CCCS	69.8
CC(=O)NCCC[S]	CC(=O)NCCC[S-]	61.1
[C]#CCC=[N+]=[N-]	[C-]#CCC=[N+]=[N-]	72.3
CSC1C[N]CN1	CSC1C[N-]CN1	24.7